Bond dissociation enthalpy by substituent, calculated (gas phase, 298.15 K, from a machine-learned potential, ±0.5 kcal/mol)

substituent: molecule, product, bond dissociation enthalpy (kcal/mol)
2-thienyl: C=COC(C=C)c1cccs1, C=C[O] + C=C[CH]c1cccs1, 42.9
4-chlorophenyl: C=COC(C=C)c1ccc(Cl)cc1, C=C[O] + C=C[CH]c1ccc(Cl)cc1, 43.7
mercapto: C=COC(S)C=C, C=C[O] + C=C[CH]S, 47.6
methylsulfonyl: C=COC(C=C)S(C)(=O)=O, C=C[O] + C=C[CH]S(C)(=O)=O, 50.4
difluoromethyl: C=COC(C=C)C(F)F, C=C[O] + C=C[CH]C(F)F, 51.1
cyclobutyl: C=COC(C=C)C1CCC1, C=C[O] + C=C[CH]C1CCC1, 51.9
acetoxy: C=COC(C=C)OC(C)=O, C=C[O] + C=C[CH]OC(C)=O, 53.1
hydroxymethyl: C=COC(C=C)CO, C=C[O] + C=C[CH]CO, 54.2

H: FC(F)(F)Oc1ccccc1 (trifluoromethoxybenzene), FC(F)(F)Oc1cc[c]cc1 + [H], 113.0
2-oxopropyl: CC(=O)Cc1cccc(OC(F)(F)F)c1, CC(=O)Cc1[c]ccc(OC(F)(F)F)c1 + [H], 113.6
methyl: Cc1cccc(OC(F)(F)F)c1, Cc1[c]ccc(OC(F)(F)F)c1 + [H], 113.6
methoxymethyl: COCc1cccc(OC(F)(F)F)c1, COCc1[c]ccc(OC(F)(F)F)c1 + [H], 113.8
vinyl: C=Cc1cccc(OC(F)(F)F)c1, C=Cc1[c]ccc(OC(F)(F)F)c1 + [H], 114.0
acetamido: CC(=O)Nc1cccc(OC(F)(F)F)c1, CC(=O)Nc1[c]ccc(OC(F)(F)F)c1 + [H], 114.0
chloromethyl: FC(F)(F)Oc1cccc(CCl)c1, FC(F)(F)Oc1cc[c]c(CCl)c1 + [H], 114.2

dimethylphosphino: CP(C)NC(=O)NC=O, CP(C)N[C]=O + [NH]C=O, 103.4
2-oxopropyl: CC(=O)CNC(=O)NC=O, CC(=O)CN[C]=O + [NH]C=O, 104.0
cyclobutyl: O=CNC(=O)NC1CCC1, [NH]C=O + O=[C]NC1CCC1, 104.6
H: NC(=O)NC=O, N[C]=O + [NH]C=O, 105.0
ethyl: CCNC(=O)NC=O, CCN[C]=O + [NH]C=O, 105.4
4-(trifluoromethyl)phenyl: O=CNC(=O)Nc1ccc(C(F)(F)F)cc1, [NH]C=O + O=[C]Nc1ccc(C(F)(F)F)cc1, 105.7